Calculated conformers (gas phase, atoms numbered as in the SMILES, hydrogens last, ±0.4 kJ/mol)

O=CC[C@H]1CN[C@H](OC(F)(F)F)N1:

| conformer | shape | energy above the lowest (kJ/mol) |
| --- | --- | --- |
| 1 | O1-C2-C3-C4 2°; C2-C3-C4-C5 -178°; N6-C7-O8-C9 92°; C7-O8-C9-F10 -52° | 0.00 |
| 2 | O1-C2-C3-C4 114°; C2-C3-C4-C5 -51°; N6-C7-O8-C9 93°; C7-O8-C9-F10 -54° | 3.18 |
| 3 | O1-C2-C3-C4 -2°; C2-C3-C4-C5 68°; N6-C7-O8-C9 95°; C7-O8-C9-F10 -178° | 10.52 |
| 4 | O1-C2-C3-C4 -1°; C2-C3-C4-C5 66°; N6-C7-O8-C9 155°; C7-O8-C9-F10 60° | 11.90 |
| 5 | O1-C2-C3-C4 -10°; C2-C3-C4-C5 -63°; N6-C7-O8-C9 150°; C7-O8-C9-F10 58°; hydrogen bond N13-H···O1 2.19 Å | 12.85 |

C#C/C=C\Cc1ccc(C)cc1:

| conformer | shape | energy above the lowest (kJ/mol) |
| --- | --- | --- |
| 1 | C3-C4-C5-C6 -114°; C4-C5-C6-C7 -114° | 0.00 |
| 2 | C3-C4-C5-C6 -111°; C4-C5-C6-C7 -112° | 0.00 |
| 3 | C3-C4-C5-C6 -110°; C4-C5-C6-C7 -111° | 0.07 |
| 4 | C3-C4-C5-C6 114°; C4-C5-C6-C7 -66° | 0.18 |
| 5 | C3-C4-C5-C6 -119°; C4-C5-C6-C7 -106° | 0.24 |

OB(O)[C@]12CCCC[C@H]1CS[C@@H]1CCN[C@H]12:

| conformer | shape | energy above the lowest (kJ/mol) |
| --- | --- | --- |
| 1 | H17-O1-B2-O3 170°; O1-B2-O3-H18 -1°; O1-B2-C4-C5 -59°; B2 on C4 axial; C16 on C4 equatorial; C10 on C9 axial; B2 on C4 equatorial; C5 on C4 axial; C8 on C9 equatorial; C13 on C12 equatorial; N15 on C16 equatorial; hydrogen bond O1-H···N15 2.05 Å | 0.00 |
| 2 | H17-O1-B2-O3 169°; O1-B2-O3-H18 180°; O1-B2-C4-C5 -52°; B2 on C4 axial; C16 on C4 equatorial; C10 on C9 axial; B2 on C4 equatorial; C5 on C4 axial; C8 on C9 equatorial; C13 on C12 equatorial; N15 on C16 equatorial; hydrogen bond O1-H···N15 2.20 Å | 12.18 |
| 3 | H17-O1-B2-O3 5°; O1-B2-O3-H18 -4°; O1-B2-C4-C5 -14°; B2 on C4 axial; C16 on C4 equatorial; C10 on C9 axial; B2 on C4 equatorial; C5 on C4 axial; C8 on C9 equatorial; C13 on C12 equatorial; N15 on C16 equatorial | 16.30 |

C/C(=C\S(C)(=O)=O)c1ccco1:

| conformer | shape | energy above the lowest (kJ/mol) |
| --- | --- | --- |
| 1 | C2-C3-S4-C5 -84°; C1-C2-C8-C9 -1° | 0.00 |
| 2 | C2-C3-S4-C5 180°; C1-C2-C8-C9 0° | 4.13 |
| 3 | C2-C3-S4-C5 -79°; C1-C2-C8-C9 -169° | 6.67 |
| 4 | C2-C3-S4-C5 171°; C1-C2-C8-C9 168° | 13.35 |

O=C(O)CO/C=C\B(O)O:

| conformer | shape | energy above the lowest (kJ/mol) |
| --- | --- | --- |
| 1 | O1-C2-O3-H11 0°; O1-C2-C4-O5 -178°; C2-C4-O5-C6 78°; C4-O5-C6-C7 -169°; C6-C7-B8-O9 1° | 0.00 |
| 2 | O1-C2-O3-H11 0°; O1-C2-C4-O5 174°; C2-C4-O5-C6 -80°; C4-O5-C6-C7 163°; C6-C7-B8-O9 -3° | 10.43 |
| 3 | O1-C2-O3-H11 0°; O1-C2-C4-O5 -173°; C2-C4-O5-C6 81°; C4-O5-C6-C7 -159°; C6-C7-B8-O9 -178° | 10.49 |
| 4 | O1-C2-O3-H11 0°; O1-C2-C4-O5 -179°; C2-C4-O5-C6 -179°; C4-O5-C6-C7 175°; C6-C7-B8-O9 0° | 11.56 |
| 5 | O1-C2-O3-H11 -180°; O1-C2-C4-O5 173°; C2-C4-O5-C6 144°; C4-O5-C6-C7 166°; C6-C7-B8-O9 173° | 18.05 |

Cc1ccc([C@H](CS)CC=O)cc1:

| conformer | shape | energy above the lowest (kJ/mol) |
| --- | --- | --- |
| 1 | C4-C5-C6-C7 -84°; C5-C6-C7-S8 -67°; C6-C7-S8-H22 65°; C5-C6-C9-C10 -163°; C6-C9-C10-O11 1° | 0.00 |
| 2 | C4-C5-C6-C7 56°; C5-C6-C7-S8 62°; C6-C7-S8-H22 -60°; C5-C6-C9-C10 -71°; C6-C9-C10-O11 -11° | 3.26 |
| 3 | C4-C5-C6-C7 64°; C5-C6-C7-S8 65°; C6-C7-S8-H22 -59°; C5-C6-C9-C10 -168°; C6-C9-C10-O11 -115° | 5.28 |
| 4 | C4-C5-C6-C7 -80°; C5-C6-C7-S8 -65°; C6-C7-S8-H22 63°; C5-C6-C9-C10 -57°; C6-C9-C10-O11 136° | 6.51 |
| 5 | C4-C5-C6-C7 78°; C5-C6-C7-S8 172°; C6-C7-S8-H22 -69°; C5-C6-C9-C10 -58°; C6-C9-C10-O11 134° | 7.08 |